**Geometry, computed (isolated molecules, Å, at the energy minimum)**

36
C14H20BrN
H -3.136 0.216 0.549
H -0.179 1.172 1.601
C 0.346 0.614 2.377
C 1.650 0.024 1.848
C -0.480 0.758 -2.798
H 2.797 1.802 2.264
H 1.510 1.287 -3.372
H -2.757 -0.278 -4.123
H -4.289 0.093 -3.308
C -0.696 -0.442 -0.697
C 2.330 -0.768 2.963
H -3.103 -0.674 -1.532
H -3.128 1.376 -3.612
C 2.572 1.160 1.412
C -3.228 0.326 -3.340
C -1.292 0.134 -1.848
H -0.919 1.193 -3.682
H -0.323 -0.166 2.744
N -2.669 0.088 -2.026
C 1.482 0.237 -1.506
C 0.699 -0.385 -0.531
H 1.688 -1.580 3.310
H 2.549 -0.122 3.814
H 3.516 0.774 1.023
H 2.362 -1.348 0.361
H -1.126 -2.098 0.677
H 2.556 0.265 -1.382
H 2.110 1.774 0.639
H 0.834 -1.806 1.080
C -2.667 -0.720 0.806
C -1.512 -1.158 0.302
Br -3.609 -1.695 2.115
H 3.270 -1.202 2.617
C 0.896 0.808 -2.622
H 0.556 1.296 3.202
C 1.392 -0.958 0.680

Structure: CNc1cccc(CC(C)(C)C)c1/C=C/Br

36
C14H20BrN
C 2.897 0.914 3.533
H -2.405 -2.582 -0.459
N 2.293 0.186 2.439
C 0.941 0.182 0.443
H -1.303 -1.569 0.475
C -2.984 0.004 -1.030
C -0.523 0.099 -1.634
H -1.226 -1.963 -3.251
H -2.946 -2.027 -2.850
C -2.070 -1.376 -2.884
C 2.557 -1.263 -0.823
H 2.160 1.102 4.313
H 1.015 2.491 2.950
H 3.686 0.302 3.962
H -3.867 -0.635 -0.999
H -0.684 -2.561 -0.854
H -0.751 0.884 -2.360
H 2.947 -0.362 1.904
Br 3.191 0.121 -1.930
H -0.704 3.507 1.517
H 1.363 -1.966 0.691
H 0.278 -0.502 -2.066
C 1.329 0.804 1.650
H -1.375 2.424 -0.595
H -2.827 0.413 -0.033
H 3.323 1.875 3.225
C -0.248 2.572 1.221
H -2.268 -0.581 -3.604
C -0.047 0.755 -0.364
C 0.723 2.000 2.034
C 1.613 -1.089 0.099
C -0.625 1.965 0.035
H 3.028 -2.213 -1.021
H -3.192 0.833 -1.710
C -1.774 -0.799 -1.501
C -1.522 -1.945 -0.525

Structure: CNc1cccc(CC(C)(C)C)c1/C=C\Br